# Effects of one substituent (calculated, gas phase, 298.15 K, from a machine-learned potential, ±0.5 kcal/mol)

## Bond dissociation enthalpy

substituent	molecule	product	bond dissociation enthalpy (kcal/mol)
propynyl	C=CC(F)OC(=O)CC#CC	C=CC(F)OC(=O)[CH]C#CC + [H]	84.3
4-pyridyl	C=CC(F)OC(=O)Cc1ccncc1	C=CC(F)OC(=O)[CH]c1ccncc1 + [H]	86.4
fluoro	C=CC(F)OC(=O)CF	C=CC(F)OC(=O)[CH]F + [H]	93.7
aminomethyl	C=CC(F)OC(=O)CCN	C=CC(F)OC(=O)[CH]CN + [H]	95.8
H	C=CC(F)OC(C)=O	[CH2]C(=O)OC(F)C=C + [H]	98.6

substituent	molecule	product	bond dissociation enthalpy (kcal/mol)
methoxy	COCNS(=O)(=O)c1cccc(OC(C)=O)c1	COCNS(=O)(=O)c1[c]ccc(OC(C)=O)c1 + [H]	115.2
nitro	CC(=O)Oc1cccc(S(=O)(=O)NC[N+](=O)[O-])c1	CC(=O)Oc1cc[c]c(S(=O)(=O)NC[N+](=O)[O-])c1 + [H]	115.3
isopropyl	CC(=O)Oc1cccc(S(=O)(=O)NCC(C)C)c1	CC(=O)Oc1cc[c]c(S(=O)(=O)NCC(C)C)c1 + [H]	115.4
ethyl	CCCNS(=O)(=O)c1cccc(OC(C)=O)c1	CCCNS(=O)(=O)c1[c]ccc(OC(C)=O)c1 + [H]	115.4
methylthio	CSCNS(=O)(=O)c1cccc(OC(C)=O)c1	CSCNS(=O)(=O)c1[c]ccc(OC(C)=O)c1 + [H]	115.4

## Deprotonation enthalpy

substituent	molecule	product	deprotonation enthalpy (kcal/mol)
methylsulfonyl	C#Cc1ccc2c(S(C)(=O)=O)c[nH]c2c1	C#Cc1ccc2c(S(C)(=O)=O)c[n-]c2c1	327.1
ethynyl	C#Cc1ccc2c(C#C)c[nH]c2c1	C#Cc1ccc2c(C#C)c[n-]c2c1	335.9
hydroxymethyl	C#Cc1ccc2c(CO)c[nH]c2c1	C#Cc1ccc2c(CO)c[n-]c2c1	339.1
aminomethyl	C#Cc1ccc2c(CN)c[nH]c2c1	C#Cc1ccc2c(CN)c[n-]c2c1	341.6
amino	C#Cc1ccc2c(N)c[nH]c2c1	C#Cc1ccc2c(N)c[n-]c2c1	345.6